Reaction thermochemistry (calculated, gas phase, 298.15 K, ±3 kJ/mol)

{"reaction": "C=COCC=CC=O + BrBr (bromine) ⇌ O=CC=CCOC(Br)CBr", "type": "addition of bromine to the C=C bond", "reaction_enthalpy_kj_per_mol": -110, "delta_g_kj_per_mol": -64, "log10_k": 11.2}
{"reaction": "c1nc2c([nH]1)SCSC2 + ClCl (chlorine) ⇌ Clc1nc2c([nH]1)SCSC2 + Cl (hydrogen chloride)", "type": "chlorination of the aromatic ring", "reaction_enthalpy_kj_per_mol": -114, "delta_g_kj_per_mol": -112, "log10_k": 19.6}
{"reaction": "NCC(CCF)Cc1ccccc1 + O[N+](=O)[O-] (nitric acid) ⇌ NCC(CCF)Cc1ccccc1[N+](=O)[O-] + O (water)", "type": "nitration of the aromatic ring with nitric acid", "reaction_enthalpy_kj_per_mol": -116, "delta_g_kj_per_mol": -110, "log10_k": 19.3}